## Calculated conformers (isolated molecules, atoms numbered as in the SMILES, hydrogens last, from a machine-learned potential, ±0.4 kJ/mol)

### CC(=O)OC[C@H](CO)C(C)(C)C

{"conformer": "1", "shape": "C1-C2-O4-C5 -179°; C2-O4-C5-C6 -97°; O4-C5-C6-C7 67°; C5-C6-C7-O8 60°; C6-C7-O8-H21 -83°; hydrogen bond O8-H···O3 1.99 Å", "energy_above_the_lowest_kj_per_mol": 0.00}
{"conformer": "2", "shape": "C1-C2-O4-C5 180°; C2-O4-C5-C6 -84°; O4-C5-C6-C7 -65°; C5-C6-C7-O8 -66°; C6-C7-O8-H21 170°", "energy_above_the_lowest_kj_per_mol": 10.38}
{"conformer": "3", "shape": "C1-C2-O4-C5 -178°; C2-O4-C5-C6 -177°; O4-C5-C6-C7 -65°; C5-C6-C7-O8 -66°; C6-C7-O8-H21 170°", "energy_above_the_lowest_kj_per_mol": 12.25}
{"conformer": "4", "shape": "C1-C2-O4-C5 -175°; C2-O4-C5-C6 -104°; O4-C5-C6-C7 85°; C5-C6-C7-O8 -62°; C6-C7-O8-H21 79°; hydrogen bond O8-H···O3 1.95 Å", "energy_above_the_lowest_kj_per_mol": 13.86}
{"conformer": "5", "shape": "C1-C2-O4-C5 178°; C2-O4-C5-C6 -179°; O4-C5-C6-C7 67°; C5-C6-C7-O8 61°; C6-C7-O8-H21 68°", "energy_above_the_lowest_kj_per_mol": 13.93}

### CC(=O)OC[C@H](CO)C(C)C

{"conformer": "1", "shape": "C1-C2-O4-C5 -176°; C2-O4-C5-C6 -97°; O4-C5-C6-C7 73°; C5-C6-C7-O8 53°; C6-C7-O8-H20 -81°; hydrogen bond O8-H···O3 1.96 Å", "energy_above_the_lowest_kj_per_mol": 0.00}
{"conformer": "2", "shape": "C1-C2-O4-C5 180°; C2-O4-C5-C6 -96°; O4-C5-C6-C7 64°; C5-C6-C7-O8 61°; C6-C7-O8-H20 -81°; hydrogen bond O8-H···O3 1.98 Å", "energy_above_the_lowest_kj_per_mol": 3.03}
{"conformer": "3", "shape": "C1-C2-O4-C5 179°; C2-O4-C5-C6 -180°; O4-C5-C6-C7 -61°; C5-C6-C7-O8 -68°; C6-C7-O8-H20 169°", "energy_above_the_lowest_kj_per_mol": 13.14}
{"conformer": "4", "shape": "C1-C2-O4-C5 180°; C2-O4-C5-C6 -84°; O4-C5-C6-C7 -65°; C5-C6-C7-O8 -65°; C6-C7-O8-H20 -70°", "energy_above_the_lowest_kj_per_mol": 13.24}
{"conformer": "5", "shape": "C1-C2-O4-C5 -180°; C2-O4-C5-C6 79°; O4-C5-C6-C7 -148°; C5-C6-C7-O8 -65°; C6-C7-O8-H20 173°", "energy_above_the_lowest_kj_per_mol": 14.42}

### CC(=O)OC[C@H](CO)CCl

{"conformer": "1", "shape": "C1-C2-O4-C5 -177°; C2-O4-C5-C6 -97°; O4-C5-C6-C7 83°; C5-C6-C7-O8 -72°; C6-C7-O8-H19 84°; hydrogen bond O8-H···O3 1.97 Å", "energy_above_the_lowest_kj_per_mol": 0.00}
{"conformer": "2", "shape": "C1-C2-O4-C5 180°; C2-O4-C5-C6 83°; O4-C5-C6-C7 -174°; C5-C6-C7-O8 -172°; C6-C7-O8-H19 83°", "energy_above_the_lowest_kj_per_mol": 2.39}
{"conformer": "3", "shape": "C1-C2-O4-C5 -180°; C2-O4-C5-C6 83°; O4-C5-C6-C7 -176°; C5-C6-C7-O8 177°; C6-C7-O8-H19 172°", "energy_above_the_lowest_kj_per_mol": 2.86}
{"conformer": "4", "shape": "C1-C2-O4-C5 -180°; C2-O4-C5-C6 178°; O4-C5-C6-C7 -172°; C5-C6-C7-O8 -60°; C6-C7-O8-H19 -173°", "energy_above_the_lowest_kj_per_mol": 3.70}
{"conformer": "5", "shape": "C1-C2-O4-C5 -179°; C2-O4-C5-C6 98°; O4-C5-C6-C7 60°; C5-C6-C7-O8 -71°; C6-C7-O8-H19 57°", "energy_above_the_lowest_kj_per_mol": 5.16}

### CC(=O)OC[C@H](CO)N(C)C

{"conformer": "1", "shape": "C1-C2-O4-C5 -180°; C2-O4-C5-C6 -178°; O4-C5-C6-C7 -173°; C5-C6-C7-O8 -176°; C6-C7-O8-H20 34°; hydrogen bond O8-H···N9 2.10 Å", "energy_above_the_lowest_kj_per_mol": 0.00}
{"conformer": "2", "shape": "C1-C2-O4-C5 179°; C2-O4-C5-C6 -95°; O4-C5-C6-C7 74°; C5-C6-C7-O8 52°; C6-C7-O8-H20 -83°; hydrogen bond O8-H···O3 1.95 Å", "energy_above_the_lowest_kj_per_mol": 1.45}
{"conformer": "3", "shape": "C1-C2-O4-C5 -179°; C2-O4-C5-C6 -86°; O4-C5-C6-C7 -60°; C5-C6-C7-O8 -71°; C6-C7-O8-H20 -34°; hydrogen bond O8-H···N9 2.15 Å", "energy_above_the_lowest_kj_per_mol": 3.69}
{"conformer": "4", "shape": "C1-C2-O4-C5 -179°; C2-O4-C5-C6 -177°; O4-C5-C6-C7 -58°; C5-C6-C7-O8 -69°; C6-C7-O8-H20 -36°; hydrogen bond O8-H···N9 2.17 Å", "energy_above_the_lowest_kj_per_mol": 4.83}
{"conformer": "5", "shape": "C1-C2-O4-C5 -180°; C2-O4-C5-C6 75°; O4-C5-C6-C7 -140°; C5-C6-C7-O8 50°; C6-C7-O8-H20 25°; hydrogen bond O8-H···O3 2.03 Å", "energy_above_the_lowest_kj_per_mol": 8.33}